# Electron affinities of radicals (calculated, gas phase, 298.15 K, ±0.5 kcal/mol)

radical	anion	electron affinity (kcal/mol)
C=NOC(=O)[CH]c1ccc([N+](=O)[O-])cc1	C=NOC(=O)[CH-]c1ccc([N+](=O)[O-])cc1	67.1
C=NOC(=O)[CH]c1ccco1	C=NOC(=O)[CH-]c1ccco1	45.1
C=NOC(=O)[CH]c1cccs1	C=NOC(=O)[CH-]c1cccs1	47.8
CC#CC=NOC(=O)[CH]B(O)O	CC#CC=NOC(=O)[CH-]B(O)O	62.7
CC#CC=NOC(=O)CB([O])O	CC#CC=NOC(=O)CB([O-])O	78.2
CC#CC=NOC(=O)[CH][SiH3]	CC#CC=NOC(=O)[CH-][SiH3]	59.4
CC#CC=NOC(=O)[CH]c1ccc(C)cc1	CC#CC=NOC(=O)[CH-]c1ccc(C)cc1	49.2